**Calculated acidities (isolated molecules, 298.15 K, from a machine-learned potential, ±0.4 kcal/mol)**

CCNS(=O)(=O)CCO:

ion formed: atom, deprotonation enthalpy (kcal/mol)
- CC[N-]S(=O)(=O)CCO: N, 340.1
- CCNS(=O)(=O)[CH-]CO: C, 360.7

N#CCOC(=O)C(N)O:

- N#CCOC(=O)C(N)[O-]: O, 353.6
- N#C[CH-]OC(=O)C(N)O: C, 358.9
- N#CCOC(=O)[C-](N)O: C, 360.5
- N#CCOC(=O)C([NH-])O: N, 367.1

N#CCCl:

- N#C[CH-]Cl: C, 360.5

CC(=O)NCC=O:

- CC(=O)N[CH-]C=O: C, 350.7
- CC(=O)[N-]CC=O: N, 352.0
- [CH2-]C(=O)NCC=O: C, 369.5

N#CCC=C=CS:

- N#CCC=C=C[S-]: S, 333.8
- N#C[CH-]C=C=CS: C, 346.3